# Isomers, calculated (isolated molecules, 298.15 K)

## C12H17F3N2OS (±3 kJ/mol)

isomer: ΔH relative to the lowest isomer listed (kJ/mol)
CC(C)(C)CO[C@H]1C[C@H]2N(C#N)CS[C@]21C(F)(F)F: 0.0
O/N=C/[C@@H]1[C@@H](C(F)(F)F)CN[C@]23CC[C@H]2SCC[C@H]13: 52.2

## C7H11NO (±1.7 kJ/mol)

C=CCC(=O)/N=C/CC: 0.0
CCC(=O)/N=C/C1CC1: 13.9
CC#CCNC(=O)CC: 25.3
C#CCC(=O)NCCC: 29.8
C#CCCC(=O)NCC: 30.8

## C15H21F (±3 kJ/mol)

C[C@H]1CCCc2c1ccc(C(C)(C)C)c2F: 0.0
CC[C@H]1CC[C@H](F)[C@@H](Cc2ccccc2)C1: 1.9
CC(C)[C@@H]1CC[C@@H](c2ccc(F)cc2)CC1: 16.1

## C10H11NO2 (±1 kJ/mol)

N#CC[C@H](O)[C@@H](O)c1ccccc1: 0.0
N#CC[C@H](O)[C@H](O)c1ccccc1: 2.5

## C8H15NOSi (±2 kJ/mol)

C=C(/C=C/[Si](C)(C)C)C(N)=O: 0.0
C=C[C@H]([SiH3])C[C@H](C=C)C(N)=O: 142.6

## C13H13NO2 (±3 kJ/mol)

COc1ccccc1Oc1cccc(N)c1: 0.0
C#Cc1c(NC(C)=O)ccc2c1CCCO2: 36.7
C=CO[C@H](/C=C/c1ccc(C#N)cc1)CO: 98.2
CC#C/C=N\C(=O)Cc1ccc(OC)cc1: 159.6